## Conformers of COCC(=O)/C=C/CC(=O)O (computed, isolated molecules, atoms numbered as in the SMILES, hydrogens last, machine-learned potential, ±0.1 kcal/mol)

| conformer | shape | ΔE (kcal/mol) |
| --- | --- | --- |
| 1 | C1-O2-C3-C4 -67°; O2-C3-C4-O5 144°; C3-C4-C6-C7 -3°; C6-C7-C8-C9 -124°; C7-C8-C9-O10 0° | 0.00 |
| 2 | C1-O2-C3-C4 -72°; O2-C3-C4-O5 152°; C3-C4-C6-C7 170°; C6-C7-C8-C9 123°; C7-C8-C9-O10 2° | 0.05 |
| 3 | C1-O2-C3-C4 -66°; O2-C3-C4-O5 130°; C3-C4-C6-C7 -5°; C6-C7-C8-C9 128°; C7-C8-C9-O10 7° | 0.07 |
| 4 | C1-O2-C3-C4 180°; O2-C3-C4-O5 -177°; C3-C4-C6-C7 176°; C6-C7-C8-C9 129°; C7-C8-C9-O10 7° | 0.08 |
| 5 | C1-O2-C3-C4 75°; O2-C3-C4-O5 -2°; C3-C4-C6-C7 2°; C6-C7-C8-C9 133°; C7-C8-C9-O10 13° | 0.59 |